## Computed conformers (gas phase, atoms numbered as in the SMILES, hydrogens last, from a machine-learned potential, ±0.4 kJ/mol)

### O=CC[C@H](Cc1ccc(C(F)(F)F)cc1)C(=O)O

conformer	shape	energy above the lowest (kJ/mol)
1	O1-C2-C3-C4 3°; C2-C3-C4-C5 -174°; C3-C4-C5-C6 64°; C4-C5-C6-C7 -108°; C8-C9-C10-F11 30°	0.00
2	O1-C2-C3-C4 -8°; C2-C3-C4-C5 -65°; C3-C4-C5-C6 -43°; C4-C5-C6-C7 -79°; C8-C9-C10-F11 34°	2.46
3	O1-C2-C3-C4 -2°; C2-C3-C4-C5 -179°; C3-C4-C5-C6 -179°; C4-C5-C6-C7 -77°; C8-C9-C10-F11 -27°	2.67
4	O1-C2-C3-C4 -2°; C2-C3-C4-C5 63°; C3-C4-C5-C6 51°; C4-C5-C6-C7 -105°; C8-C9-C10-F11 -49°	3.01
5	O1-C2-C3-C4 5°; C2-C3-C4-C5 67°; C3-C4-C5-C6 54°; C4-C5-C6-C7 72°; C8-C9-C10-F11 -31°	3.09

### O=CC[C@H](Cc1ccc(Cl)cc1)C(F)F

conformer	shape	energy above the lowest (kJ/mol)
1	O1-C2-C3-C4 -5°; C2-C3-C4-C5 -74°; C3-C4-C5-C6 171°; C4-C5-C6-C7 -73°; C3-C4-C13-F14 -59°	0.00
2	O1-C2-C3-C4 4°; C2-C3-C4-C5 62°; C3-C4-C5-C6 54°; C4-C5-C6-C7 71°; C3-C4-C13-F14 -53°	2.07
3	O1-C2-C3-C4 -4°; C2-C3-C4-C5 -67°; C3-C4-C5-C6 -58°; C4-C5-C6-C7 -86°; C3-C4-C13-F14 -62°	4.06
4	O1-C2-C3-C4 114°; C2-C3-C4-C5 -65°; C3-C4-C5-C6 -64°; C4-C5-C6-C7 88°; C3-C4-C13-F14 -62°	6.08
5	O1-C2-C3-C4 -18°; C2-C3-C4-C5 -90°; C3-C4-C5-C6 56°; C4-C5-C6-C7 -100°; C3-C4-C13-F14 58°	6.70